Conformers of C=C(C)COC(=O)OCc1cccs1 (calculated, isolated molecules, atoms numbered as in the SMILES, hydrogens last, from a machine-learned potential, ±0.1 kcal/mol)

| conformer | shape | relative energy (kcal/mol) |
| --- | --- | --- |
| 1 | C1-C2-C4-O5 -124°; C2-C4-O5-C6 -175°; C4-O5-C6-O7 0°; O5-C6-O8-C9 -176°; C6-O8-C9-C10 82° | 0.00 |
| 2 | C1-C2-C4-O5 -124°; C2-C4-O5-C6 -172°; C4-O5-C6-O7 1°; O5-C6-O8-C9 -175°; C6-O8-C9-C10 82° | 0.01 |
| 3 | C1-C2-C4-O5 5°; C2-C4-O5-C6 87°; C4-O5-C6-O7 5°; O5-C6-O8-C9 -175°; C6-O8-C9-C10 81° | 0.16 |
| 4 | C1-C2-C4-O5 116°; C2-C4-O5-C6 -87°; C4-O5-C6-O7 -5°; O5-C6-O8-C9 175°; C6-O8-C9-C10 -81° | 0.16 |
| 5 | C1-C2-C4-O5 -2°; C2-C4-O5-C6 177°; C4-O5-C6-O7 0°; O5-C6-O8-C9 176°; C6-O8-C9-C10 -82° | 0.23 |